Conformers (computed, gas phase, atoms numbered as in the SMILES, hydrogens last, machine-learned potential, ±0.1 kcal/mol):

CC(C)CC(=S)Br:

conformer: shape, ΔE (kcal/mol)
1: C1-C2-C4-C5 179°; C2-C4-C5-S6 114°, 0.00
2: C1-C2-C4-C5 62°; C2-C4-C5-S6 -89°, 2.16

NCNC(=O)c1cccc(N)c1:

1: H13-N1-C2-N3 60°; N1-C2-N3-C4 -67°; C2-N3-C4-O5 -3°; N3-C4-C6-C7 21°; C9-C10-N11-H21 27°, 0.00
2: H13-N1-C2-N3 62°; N1-C2-N3-C4 -71°; C2-N3-C4-O5 3°; N3-C4-C6-C7 -23°; C9-C10-N11-H21 -157°, 0.18
3: H13-N1-C2-N3 61°; N1-C2-N3-C4 -67°; C2-N3-C4-O5 -4°; N3-C4-C6-C7 -156°; C9-C10-N11-H21 26°, 0.90
4: H13-N1-C2-N3 -162°; N1-C2-N3-C4 -163°; C2-N3-C4-O5 4°; N3-C4-C6-C7 -21°; C9-C10-N11-H21 -27°, 2.15